Computed electron affinities of radicals (gas phase, 298.15 K, from a machine-learned potential, ±0.5 kcal/mol)

radical: anion | electron affinity (kcal/mol)
- COC1CCC([O])CC1: COC1CCC([O-])CC1 | 47.1
- N#C[C]1CCC(N)CC1: N#C[C-]1CCC(N)CC1 | 31.3
- N#CC1CCC([NH])CC1: N#CC1CCC([NH-])CC1 | 29.7
- N#C[C]1CCCCC1: N#C[C-]1CCCCC1 | 29.1
- N#C[CH]C1CCCCC1: N#C[CH-]C1CCCCC1 | 32.8
- [NH]C(=O)C1CCCCC1: [NH-]C(=O)C1CCCCC1 | 65.7
- NC(=O)[C]1CCCCC1: NC(=O)[C-]1CCCCC1 | 30.6
- [NH]C1CCC(Br)CC1: [NH-]C1CCC(Br)CC1 | 26.9
- [NH]C1CCCCC1: [NH-]C1CCCCC1 | 18.9